Proton affinities of NC(Br)C(=O)OCCO (computed, gas phase, 298.15 K, ±2 kJ/mol)

ion formed            atom  proton affinity (kJ/mol)
[NH3+]C(Br)C(=O)OCCO  N     863
NC(Br)C(=[OH+])OCCO   O     849